# Heats of reaction (calculated, isolated molecules, 298.15 K, ±3 kJ/mol)

reaction: type, heat of reaction (kJ/mol), ΔG (kJ/mol)
CC(=O)COC(=O)c1ccccc1 + ClCl (chlorine) -> CC(=O)C(Cl)OC(=O)c1ccccc1 + Cl (hydrogen chloride): chlorination of a saturated carbon, -114.1, -113.2